A relaxed molecule, calculated positions (Å). Atoms in the order of the SMILES, hydrogens last

## CC(=O)OCC(=N)OCc1ccc([N+](=O)[O-])cc1

Angles: C1–C2–O3 126°, C1–C2–O4 111°, O3–C2–O4 123°, C2–O4–C5 115°, O4–C5–C6 108°, C5–C6–N7 129°, C5–C6–O8 109°, N7–C6–O8 123°, C6–O8–C9 116°, O8–C9–C10 111°, C9–C10–C11 120°, C9–C10–C18 121°, C11–C10–C18 120°, C10–C11–C12 121°, C11–C12–C13 118°, C12–C13–N14 119°, C12–C13–C17 123°, N14–C13–C17 119°, C13–N14–O15 118°, C13–N14–O16 118°, O15–N14–O16 125°, C13–C17–C18 118°, C10–C18–C17 121°

atom x y z
C1 2.380 3.303 3.623
C2 2.257 1.832 3.374
O3 2.358 0.961 4.196
O4 2.004 1.581 2.068
C5 1.856 0.204 1.748
C6 1.564 0.098 0.278
N7 1.407 1.027 -0.563
O8 1.480 -1.206 -0.049
C9 1.122 -1.485 -1.411
C10 -0.359 -1.349 -1.625
C11 -1.230 -2.230 -0.983
C12 -2.602 -2.126 -1.162
C13 -3.080 -1.129 -1.999
N14 -4.531 -1.012 -2.200
O15 -5.250 -1.799 -1.602
O16 -4.930 -0.136 -2.952
C17 -2.242 -0.239 -2.651
C18 -0.873 -0.354 -2.452
H19 3.141 3.725 2.971
H20 2.638 3.469 4.661
H21 1.435 3.790 3.391
H22 1.038 -0.234 2.318
H23 2.764 -0.347 1.991
H24 1.527 1.922 -0.100
H25 1.439 -2.514 -1.564
H26 1.674 -0.823 -2.075
H27 -0.831 -3.000 -0.338
H28 -3.293 -2.796 -0.678
H29 -2.664 0.523 -3.288
H30 -0.197 0.344 -2.924